Relaxed molecules: computed positions (Å); atoms in the order of the SMILES, hydrogens last

23
C7H13N3
N 0.163 -1.224 -3.277
N -0.428 -0.798 -2.395
C -1.075 -0.346 -1.370
C -0.671 -0.733 0.027
C 0.357 -1.869 0.064
C 1.733 -1.191 -0.117
C 1.496 0.310 0.153
C 0.086 0.401 0.746
C -0.530 1.779 0.626
N -1.920 1.766 1.084
H -1.878 0.339 -1.584
H -1.579 -0.997 0.569
H 0.302 -2.345 1.043
H 0.162 -2.641 -0.680
H 2.462 -1.611 0.573
H 2.122 -1.345 -1.122
H 2.248 0.744 0.811
H 1.521 0.871 -0.783
H 0.131 0.128 1.808
H 0.102 2.496 1.163
H -0.527 2.075 -0.424
H -1.960 1.497 2.059
H -2.318 2.694 1.029

Bonds of each atom but hydrogen, with their lengths:
N1: N2 1.144
N2: N1 1.144, C3 1.294
C3: N2 1.294, C4 1.505, H11 1.077
C4: C3 1.505, C5 1.533, C8 1.541, H12 1.090
C5: C4 1.533, C6 1.545, H13 1.090, H14 1.090
C6: C5 1.545, C7 1.543, H15 1.088, H16 1.089
C7: C6 1.543, C8 1.532, H17 1.089, H18 1.092
C8: C4 1.541, C7 1.532, C9 1.514, H19 1.097
C9: C8 1.514, N10 1.464, H20 1.096, H21 1.091
N10: C9 1.464, H22 1.012, H23 1.011

Double bonds: N1=N2, N2=C3

SMILES: [N-]=[N+]=C[C@H]1CCC[C@H]1CN

18
C7H9NS
C -2.132 0.835 1.737
S -1.512 1.763 0.316
C -0.176 0.766 -0.206
C 1.013 1.222 -0.613
C 1.895 0.123 -1.136
C 0.909 -1.038 -1.340
C -0.257 -0.747 -0.368
C -0.058 -1.422 0.920
N 0.122 -1.949 1.934
H -1.370 0.742 2.506
H -2.969 1.413 2.120
H -2.488 -0.150 1.445
H 1.315 2.258 -0.548
H 2.402 0.392 -2.062
H 2.667 -0.125 -0.405
H 1.348 -2.018 -1.177
H 0.511 -1.000 -2.353
H -1.219 -1.065 -0.769

Bonds of each atom but hydrogen, with their lengths:
C1: S2 1.807, H10 1.087, H11 1.087, H12 1.087
S2: C1 1.807, C3 1.747
C3: S2 1.747, C4 1.337, C7 1.524
C4: C3 1.337, C5 1.503, H13 1.081
C5: C4 1.503, C6 1.537, H14 1.089, H15 1.092
C6: C5 1.537, C7 1.546, H16 1.086, H17 1.089
C7: C3 1.524, C6 1.546, C8 1.468, H18 1.090
C8: C7 1.468, N9 1.157
N9: C8 1.157

Double bond: C3=C4
Triple bond: C8#N9

SMILES: CSC1=CCC[C@H]1C#N

27
C13H14
C -2.274 -0.415 4.233
C -0.981 -0.248 3.932
C -0.417 -0.638 2.659
C 0.810 -0.569 2.107
C 0.399 -1.239 0.810
C 0.539 -0.452 -0.461
C 0.975 -1.061 -1.636
C 1.084 -0.337 -2.818
C 0.759 1.018 -2.863
C 0.860 1.792 -4.147
C 0.328 1.626 -1.684
C 0.221 0.905 -0.502
C -1.039 -1.300 1.446
H -2.676 -0.118 5.191
H -2.956 -0.856 3.518
H -0.307 0.197 4.655
H 1.760 -0.178 2.448
H 0.833 -2.231 0.677
H 1.237 -2.111 -1.625
H 1.431 -0.831 -3.718
H 1.780 1.553 -4.678
H 0.842 2.864 -3.962
H 0.027 1.553 -4.811
H 0.079 2.680 -1.692
H -0.108 1.402 0.404
H -1.774 -0.698 0.912
H -1.432 -2.305 1.603

Bonds of each atom but hydrogen, with their lengths:
C1: C2 1.338, H14 1.081, H15 1.082
C2: C1 1.338, C3 1.446, H16 1.084
C3: C2 1.446, C4 1.347, C13 1.515
C4: C3 1.347, C5 1.517, H17 1.082
C5: C4 1.517, C6 1.501, C13 1.574, H18 1.091
C6: C5 1.501, C7 1.393, C12 1.394
C7: C6 1.393, C8 1.390, H19 1.082
C8: C7 1.390, C9 1.394, H20 1.084
C9: C8 1.394, C10 1.503, C11 1.395
C10: C9 1.503, H21 1.089, H22 1.088, H23 1.092
C11: C9 1.395, C12 1.389, H24 1.083
C12: C6 1.394, C11 1.389, H25 1.084
C13: C3 1.515, C5 1.574, H26 1.090, H27 1.090

Double bonds: C1=C2, C3=C4
Aromatic bonds: C6:C7, C6:C12, C7:C8, C8:C9, C9:C11, C11:C12

C5 [C@H]: H18, C6, C13 anticlockwise seen from C4

SMILES: C=CC1=C[C@H](c2ccc(C)cc2)C1

30
C13H13NO3
C -1.764 -2.631 -1.426
O -1.057 -2.680 -2.650
C -0.015 -1.711 -2.757
C 1.054 -1.933 -1.729
C 1.539 -0.970 -0.945
C 1.066 0.455 -0.982
C 0.679 0.925 0.408
C -0.367 0.297 1.088
C -0.739 0.710 2.357
C -0.048 1.763 2.938
N -0.433 2.208 4.283
O 0.194 3.135 4.776
O -1.357 1.624 4.829
C 0.994 2.409 2.296
C 1.351 1.979 1.022
C -0.071 0.651 -1.943
C -0.553 -0.313 -2.726
H -2.519 -3.409 -1.476
H -2.255 -1.664 -1.284
H -1.107 -2.822 -0.574
H 0.401 -1.910 -3.747
H 1.436 -2.943 -1.651
H 2.319 -1.200 -0.228
H 1.902 1.085 -1.305
H -0.891 -0.523 0.614
H -1.543 0.236 2.898
H 1.503 3.223 2.786
H 2.162 2.472 0.502
H -0.504 1.644 -1.979
H -1.378 -0.107 -3.397

Bonds of each atom but hydrogen, with their lengths:
C1: O2 1.414, H18 1.085, H19 1.094, H20 1.093
O2: C1 1.414, C3 1.427
C3: O2 1.427, C4 1.500, C17 1.498, H21 1.092
C4: C3 1.500, C5 1.333, H22 1.083
C5: C4 1.333, C6 1.502, H23 1.084
C6: C5 1.502, C7 1.517, C16 1.502, H24 1.096
C7: C6 1.517, C8 1.397, C15 1.393
C8: C7 1.397, C9 1.385, H25 1.082
C9: C8 1.385, C10 1.387, H26 1.079
C10: C9 1.387, N11 1.468, C14 1.384
N11: C10 1.468, O12 1.223, O13 1.222
O12: N11 1.223
O13: N11 1.222
C14: C10 1.384, C15 1.391, H27 1.078
C15: C7 1.393, C14 1.391, H28 1.082
C16: C6 1.502, C17 1.332, H29 1.084
C17: C3 1.498, C16 1.332, H30 1.083

Double bonds: C4=C5, N11=O12, C16=C17
Aromatic bonds: C7:C8, C7:C15, C8:C9, C9:C10, C10:C14, C14:C15

C6 [C@H]: H24, C7, C16 anticlockwise seen from C5

SMILES: CO[C@@H]1C=C[C@H](c2ccc([N+](=O)[O-])cc2)C=C1